Geometry, calculated (gas phase, Å, at the energy minimum)

36
C11H17ClN4O2S
H 0.284 -4.375 -1.314
H 3.200 -2.233 -2.339
C -2.130 1.881 2.017
H -0.593 3.146 2.925
C 1.233 -0.814 -0.990
C 1.370 -3.256 -2.821
H 1.801 -3.685 -0.743
C -0.714 2.129 2.567
H -1.798 3.158 0.274
H 2.431 0.055 -2.504
O -4.177 2.568 3.002
C -0.166 1.962 1.129
C -1.611 2.138 0.593
H 1.894 -4.137 -3.196
O -2.827 4.115 2.309
N 0.767 0.481 -0.561
C 0.417 0.583 0.850
H -1.969 1.430 -0.154
H -2.775 0.379 3.196
C 2.298 -2.052 -2.934
C 1.632 0.388 1.660
H -0.378 1.415 3.317
Cl 0.354 -0.225 -3.510
N -2.591 0.561 2.219
C 1.699 -0.747 -2.436
N -3.140 2.949 2.485
N 2.578 0.232 2.306
H -0.027 0.755 -1.128
H 2.617 -1.916 -3.966
S -0.018 -2.125 -0.714
H 0.545 2.719 0.808
H -3.444 0.385 1.706
H -0.304 -0.178 1.173
H 2.113 -1.074 -0.393
H 0.490 -3.105 -3.446
C 0.937 -3.507 -1.387

Structure: N#C[C@H](N[C@H]1SCCC[C@H]1Cl)[C@@H]1C[C@@](N)([N+](=O)[O-])C1

36
C11H17ClN4O2S
C 2.292 0.038 0.171
C -2.178 1.840 -0.043
N 3.144 -0.695 -2.734
Cl -3.367 -0.009 3.216
H 3.039 -1.981 -0.494
O 0.752 -1.451 -3.703
H 3.079 -0.070 -3.526
C -2.237 -0.494 1.913
C 2.169 -1.333 -0.541
H 2.604 1.510 -1.499
H -3.816 -1.139 0.635
H -3.864 0.812 -0.869
H -1.471 1.451 -0.780
H -0.208 -0.187 0.157
C 1.932 -0.315 2.575
C 1.368 0.297 1.357
C -3.367 0.903 0.099
H 3.263 -1.637 -3.081
S -1.337 2.128 1.536
H 3.315 0.257 0.466
H -4.084 1.330 0.802
C -2.947 -0.486 0.568
N 0.698 -0.972 -2.587
H -1.927 -1.506 2.163
C -0.987 0.384 1.960
H 1.273 -1.877 -0.254
N 0.034 -0.241 1.140
O -0.337 -0.785 -1.956
N 2.392 -0.792 3.523
H -2.273 -0.933 -0.169
H -2.490 2.827 -0.379
H 0.896 1.158 -1.142
H -0.627 0.416 2.989
C 1.906 0.756 -1.146
C 2.026 -0.589 -1.886
H 1.339 1.384 1.521

Structure: N#C[C@H](N[C@H]1SCCC[C@@H]1Cl)[C@@H]1C[C@](N)([N+](=O)[O-])C1

17
C4H5BN4O2S
C -0.158 0.015 1.698
H -0.034 1.622 0.463
H 0.931 2.759 -2.320
H 1.035 -0.620 -0.555
S -0.176 0.818 3.201
O 0.781 2.179 -1.570
B 0.354 0.946 -1.928
N -0.292 0.649 0.483
H -0.009 -2.126 1.219
C -0.028 -1.332 1.948
N -1.644 -1.845 -1.545
H -0.195 -0.253 -3.375
O 0.197 0.610 -3.225
N -0.007 -0.648 4.068
N 0.051 -1.643 3.272
C 0.095 -0.067 -0.714
C -0.903 -1.065 -1.120

Structure: N#C[C@H](Nc1cnns1)B(O)O

42
C12H18BN7O3S
H 0.632 -3.957 1.508
C 1.934 2.546 -1.874
H 3.557 3.415 -1.076
O 0.468 -3.033 1.317
C 1.863 4.137 -0.229
H -2.642 1.001 1.732
S 0.531 0.353 2.910
C 0.408 -0.253 1.312
H 2.540 1.968 -2.568
C -2.986 -0.614 -2.098
N 1.465 -0.940 0.674
H 3.533 -0.791 0.379
C -0.859 0.002 0.839
H 0.667 1.134 -0.799
O -4.405 -1.224 0.776
C -1.613 0.686 1.832
C -2.716 -2.826 0.238
H 0.263 2.929 0.686
C 2.624 -0.218 0.240
C 1.320 2.847 0.433
H 2.470 4.738 0.444
N 2.714 0.936 -0.265
N -1.921 -3.109 -0.951
H -2.037 -2.768 1.092
H 2.708 -3.925 0.401
H 1.024 2.870 -2.384
O 2.698 -2.970 0.357
N -1.276 -0.289 -0.463
N -3.253 -0.842 -3.200
N 2.647 3.726 -1.398
H -0.818 -1.110 -0.841
H 1.036 4.756 -0.578
H -3.488 -3.560 0.476
H -1.267 -3.854 -0.762
H 1.862 2.611 1.346
H -2.501 -3.395 -1.728
C -2.706 -0.377 -0.678
C -3.399 -1.475 0.163
H -3.185 0.564 -0.403
N -0.995 0.940 2.971
B 1.549 -2.370 0.791
C 1.555 1.741 -0.621

Structure: N#C[C@H](Nc1cnsc1N(/C=N\[C@H]1CCNC1)B(O)O)C(=O)CN

27
C9H4F6N4O4
C 0.500 0.868 -1.625
H -2.234 -2.314 0.543
F -0.843 -1.480 -2.307
O -0.462 1.556 -1.433
O 2.002 1.985 0.983
F -0.067 2.958 2.999
C 0.250 0.424 1.294
F 1.287 1.621 4.008
O -0.168 0.686 -3.911
F -0.781 1.709 4.601
O 1.487 0.642 -0.757
C 0.395 -1.351 -2.830
N -0.369 -0.636 0.783
C 0.710 0.154 -2.970
N -1.226 -0.223 2.816
N -1.231 -0.973 1.719
F 1.265 -1.952 -2.001
C -0.290 0.678 2.570
H -2.972 -1.961 2.160
C 2.098 0.306 -3.436
C 0.040 1.756 3.561
H -0.820 1.202 -3.416
F -1.413 -3.216 2.132
H 0.422 -1.829 -3.808
C 1.298 1.135 0.556
N 3.181 0.397 -3.829
C -2.061 -2.142 1.600

Structure: N#C[C@](O)(C(=O)OC(=O)c1nn(CF)nc1C(F)(F)F)C(F)F